# Conformers, computed (gas phase, atoms numbered as in the SMILES, hydrogens last, from a machine-learned potential, ±0.4 kJ/mol)

## OOC/C=C\CF

conformer  shape                                                                    ΔE (kJ/mol)
1          H8-O1-O2-C3 104°; O1-O2-C3-C4 -71°; O2-C3-C4-C5 -24°; C4-C5-C6-F7 88°    0.00
2          H8-O1-O2-C3 105°; O1-O2-C3-C4 -71°; O2-C3-C4-C5 98°; C4-C5-C6-F7 128°    3.66
3          H8-O1-O2-C3 -123°; O1-O2-C3-C4 -68°; O2-C3-C4-C5 97°; C4-C5-C6-F7 133°   6.13
4          H8-O1-O2-C3 -93°; O1-O2-C3-C4 68°; O2-C3-C4-C5 55°; C4-C5-C6-F7 143°     6.91
5          H8-O1-O2-C3 117°; O1-O2-C3-C4 172°; O2-C3-C4-C5 131°; C4-C5-C6-F7 -134°  8.27

## OOC/C=C/Cl

conformer  shape                                                    ΔE (kJ/mol)
1          H7-O1-O2-C3 99°; O1-O2-C3-C4 -72°; O2-C3-C4-C5 112°      0.00
2          H7-O1-O2-C3 -124°; O1-O2-C3-C4 -66°; O2-C3-C4-C5 121°    3.00
3          H7-O1-O2-C3 120°; O1-O2-C3-C4 -70°; O2-C3-C4-C5 -114°    3.69
4          H7-O1-O2-C3 -123°; O1-O2-C3-C4 -171°; O2-C3-C4-C5 -118°  4.02
5          H7-O1-O2-C3 119°; O1-O2-C3-C4 -178°; O2-C3-C4-C5 -116°   4.56

## OOC/C=C/F

conformer  shape                                                  ΔE (kJ/mol)
1          H7-O1-O2-C3 98°; O1-O2-C3-C4 -73°; O2-C3-C4-C5 111°    0.00
2          H7-O1-O2-C3 124°; O1-O2-C3-C4 67°; O2-C3-C4-C5 -117°   3.40
3          H7-O1-O2-C3 -119°; O1-O2-C3-C4 69°; O2-C3-C4-C5 110°   3.65
4          H7-O1-O2-C3 123°; O1-O2-C3-C4 172°; O2-C3-C4-C5 114°   3.76
5          H7-O1-O2-C3 -118°; O1-O2-C3-C4 178°; O2-C3-C4-C5 113°  4.15

## OOC/C=C\F

conformer  shape                                                  ΔE (kJ/mol)
1          H7-O1-O2-C3 97°; O1-O2-C3-C4 -72°; O2-C3-C4-C5 120°    0.00
2          H7-O1-O2-C3 116°; O1-O2-C3-C4 66°; O2-C3-C4-C5 -129°   0.99
3          H7-O1-O2-C3 -125°; O1-O2-C3-C4 69°; O2-C3-C4-C5 117°   1.10
4          H7-O1-O2-C3 113°; O1-O2-C3-C4 173°; O2-C3-C4-C5 120°   1.44
5          H7-O1-O2-C3 -118°; O1-O2-C3-C4 180°; O2-C3-C4-C5 123°  3.05

## OOC/C=C/c1ccc(Cl)cc1

conformer  shape                                                                     ΔE (kJ/mol)
1          H13-O1-O2-C3 92°; O1-O2-C3-C4 -72°; O2-C3-C4-C5 114°; C4-C5-C6-C7 170°    0.00
2          H13-O1-O2-C3 -122°; O1-O2-C3-C4 -65°; O2-C3-C4-C5 125°; C4-C5-C6-C7 173°  2.91
3          H13-O1-O2-C3 117°; O1-O2-C3-C4 171°; O2-C3-C4-C5 119°; C4-C5-C6-C7 -8°    3.44
4          H13-O1-O2-C3 116°; O1-O2-C3-C4 172°; O2-C3-C4-C5 119°; C4-C5-C6-C7 9°     3.51
5          H13-O1-O2-C3 -116°; O1-O2-C3-C4 70°; O2-C3-C4-C5 113°; C4-C5-C6-C7 -10°   4.08

## OOC/C=C\c1ccc(Cl)cc1

conformer  shape                                                                     ΔE (kJ/mol)
1          H13-O1-O2-C3 -117°; O1-O2-C3-C4 -179°; O2-C3-C4-C5 93°; C4-C5-C6-C7 -36°  0.00
2          H13-O1-O2-C3 101°; O1-O2-C3-C4 -71°; O2-C3-C4-C5 121°; C4-C5-C6-C7 -43°   1.08
3          H13-O1-O2-C3 -104°; O1-O2-C3-C4 65°; O2-C3-C4-C5 89°; C4-C5-C6-C7 145°    1.47
4          H13-O1-O2-C3 116°; O1-O2-C3-C4 172°; O2-C3-C4-C5 97°; C4-C5-C6-C7 143°    2.11
5          H13-O1-O2-C3 103°; O1-O2-C3-C4 -69°; O2-C3-C4-C5 -9°; C4-C5-C6-C7 133°    6.38